## Reaction energies, calculated (isolated molecules, 298.15 K, from a machine-learned potential, ±0.5 kcal/mol)

reaction,type,reaction enthalpy (kcal/mol)
CC(=O)SCCl + C -> CC + O=CSCCl,exchange of groups with methane,10.7